# Tautomeric equilibria, computed (gas phase, 298.15 K, ±0.02 eV)

tautomer A: tautomer B, ΔH (A to B) (eV), ΔG (A to B) (eV)
O=C(O)c1ccc2cc(O)oc2c1: O=C1C=c2ccc(=C(O)O)cc2O1, 0.914, 0.903
O=C(O)c1ccc2cc(O)oc2c1: O=C1C=C2C=CC(C(=O)O)C=C2O1, 0.560, 0.549
O=C(O)c1ccc2cc(O)oc2c1: O=C1Cc2ccc(C(=O)O)cc2O1, -0.524, -0.525